## Calculated geometry (isolated molecules, Å, at the energy minimum)

23
C11H9NO2
N -0.0488 -0.6489 1.4392
H -1.6798 2.9548 3.7489
H -2.2230 1.5429 4.7004
H 2.0239 -3.1449 -0.9334
C 1.4393 -0.8448 -3.3740
C -2.1822 1.9917 3.7150
C 0.9237 -1.3063 -0.6711
H -0.6827 1.6934 -0.9037
H 0.3574 0.9844 -3.1413
C 0.7205 0.0837 -2.6653
C 0.6333 -1.4920 0.7058
C -1.2858 1.4565 1.6445
C -0.2876 0.7745 -0.4945
H 2.4792 -2.7391 -3.3266
C 1.9149 -2.0207 -2.7494
O -1.7295 2.4864 1.1936
C -0.5028 0.4787 0.8275
C 1.6634 -2.2488 -1.4209
H -3.1816 2.1265 3.3098
H 0.9925 -2.3888 1.2000
O -1.4388 1.0715 2.9100
C 0.4466 -0.1307 -1.2929
H 1.6480 -0.6800 -4.4216
SMILES: COC(=O)c1cc2ccccc2cn1

17
C6H9FO
H 1.5674 0.5965 -0.5216
C -0.3940 -0.2254 -0.7452
F 0.3644 1.8146 1.3184
O -1.5536 -0.8845 -2.8375
C 1.5389 -1.3056 0.4762
H 1.4799 -0.7745 -1.6088
H -1.6090 2.0722 1.5573
H -1.0654 -0.3410 1.2910
H 1.2313 -0.9052 1.4407
C -1.0100 -0.5731 -1.8524
C -0.9196 1.7205 0.7901
C -1.2191 0.2873 0.4108
H 1.1015 -2.2965 0.3593
C 1.1107 -0.3839 -0.6600
H -0.9653 2.3792 -0.0764
H -2.2810 0.2282 0.1647
H 2.6229 -1.4087 0.4933
SMILES: CCC(=C=O)CCF

12
C4H7F
H -1.2571 1.7142 0.3519
C 0.0006 -0.0181 0.2239
F -0.0840 -1.4183 -1.6843
C -0.7422 1.1220 -0.4006
H 0.5595 -1.0994 1.9441
H 1.5355 -0.3312 -1.2399
H -0.0581 1.7721 -0.9486
H 1.2244 -1.7332 -0.1864
H -0.4930 0.3928 2.2320
H -1.4742 0.7509 -1.1167
C 0.0222 -0.2546 1.5360
C 0.7664 -0.8971 -0.7112
SMILES: C=C(C)CF

17
C5H8F2O2
C 0.4923 -0.2562 1.0782
H 1.3014 1.4671 2.0943
H -0.2864 -1.0847 -2.9615
C -0.9667 -0.2233 -1.0931
O -1.7271 0.6581 -1.8605
H 0.0030 -1.2066 1.3016
O -0.6528 1.6762 0.2560
F 1.1309 0.0496 -2.1499
F 0.6275 -1.9430 -1.4051
H 1.4027 -0.5227 0.5361
C 0.1088 -0.8263 -1.9821
C 0.8102 0.5285 2.3378
H -1.5842 -1.0520 -0.7297
H -1.6526 1.5156 -1.4150
H -0.0972 0.7649 2.8894
C -0.3765 0.5048 0.1194
H 1.4665 -0.0499 2.9842
SMILES: CCC(=O)[C@@H](O)C(F)F

14
C2H3BClFN4O2
C -0.1364 -0.3010 0.7774
F -0.0645 2.5593 1.5061
H -0.8953 0.0446 1.4726
O -0.2645 -1.7802 -1.3673
B -0.6577 -1.5388 -0.1045
H -1.7750 -3.1105 0.0183
N 0.3120 0.8383 0.0214
Cl 1.2162 -0.9186 1.7890
H 0.3264 -1.0992 -1.7157
O -1.5251 -2.3476 0.5447
N 0.8841 0.7476 -1.2030
N 0.9450 2.8404 -0.5655
N 1.2444 1.9351 -1.5406
C 0.3903 2.1304 0.3672
SMILES: OB(O)[C@@H](Cl)n1nnnc1F

36
C17H18O
H 0.4357 -3.2597 -2.5598
H 3.4582 -0.2530 -2.0625
H 1.4588 3.4531 -0.0818
C 1.5501 1.6655 2.1880
C 2.0479 -1.8501 -2.3956
H -2.5848 -0.0446 -1.4728
C -0.7656 1.9608 1.6259
C 1.1861 1.2532 3.4644
H -0.4379 0.8714 4.8181
H 1.9506 0.9789 4.1775
H -1.6959 -2.9512 -1.7514
C -0.1892 -1.4901 -1.5298
C 0.7384 -2.2862 -2.1951
H -2.8817 -2.4942 0.3838
H -1.1669 -2.8207 0.6682
C 1.9893 1.5368 -0.7639
C -1.6009 -1.9684 -1.2831
C -1.8704 -2.1245 0.2132
C 0.5763 2.0226 1.2548
H -0.4855 0.3861 -0.5463
C 0.9785 2.4767 -0.1295
H -3.6380 -1.4237 -1.7737
H 0.0937 2.5593 -0.7613
H -2.4548 -0.9304 -2.9921
C 1.5294 0.2070 -1.2618
H -1.7703 -1.1667 0.7268
C -2.6295 -1.0378 -1.9224
O 3.1574 1.8630 -0.8453
H 2.7513 -2.4850 -2.9158
C -0.1560 1.1925 3.8255
H 2.5956 1.7109 1.9111
H -1.5299 2.2387 0.9101
C -1.1324 1.5492 2.9029
H -2.1779 1.5075 3.1747
C 2.4478 -0.6101 -1.9265
C 0.2226 -0.2367 -1.0745
SMILES: CC(C)c1cccc(C(=O)Cc2ccccc2)c1